Conformers (computed, gas phase, atoms numbered as in the SMILES, hydrogens last, machine-learned potential, ±0.4 kJ/mol)

O=C(O)[C@@H](Cc1ccccc1)NCCO:

conformer  shape                                                                                                                       ΔE (kJ/mol)
1          O1-C2-O3-H16 3°; O1-C2-C4-C5 -73°; C2-C4-C5-C6 -57°; C4-C5-C6-C7 -80°; C2-C4-N12-C13 62°; hydrogen bond O15-H···N12 2.28 Å  0.0
2          O1-C2-O3-H16 -178°; O1-C2-C4-C5 69°; C2-C4-C5-C6 65°; C4-C5-C6-C7 96°; C2-C4-N12-C13 91°; hydrogen bond O3-H···N12 1.90 Å   1.4
3          O1-C2-O3-H16 175°; O1-C2-C4-C5 72°; C2-C4-C5-C6 -176°; C4-C5-C6-C7 72°; C2-C4-N12-C13 95°; hydrogen bond O3-H···N12 1.96 Å  1.5
4          O1-C2-O3-H16 -1°; O1-C2-C4-C5 68°; C2-C4-C5-C6 65°; C4-C5-C6-C7 -90°; C2-C4-N12-C13 69°; hydrogen bond O15-H···N12 2.22 Å   2.6
5          O1-C2-O3-H16 179°; O1-C2-C4-C5 78°; C2-C4-C5-C6 -179°; C4-C5-C6-C7 71°; C2-C4-N12-C13 85°; hydrogen bond O3-H···N12 1.93 Å  6.7

O=C(O)[C@@H](Cc1ccccc1)NCl:

conformer  shape                                                                                        ΔE (kJ/mol)
1          O1-C2-O3-H14 -179°; O1-C2-C4-C5 35°; C2-C4-C5-C6 73°; C4-C5-C6-C7 -84°; C2-C4-N12-Cl13 160°  0.0
2          O1-C2-O3-H14 178°; O1-C2-C4-C5 79°; C2-C4-C5-C6 -178°; C4-C5-C6-C7 73°; C2-C4-N12-Cl13 81°   1.9
3          O1-C2-O3-H14 0°; O1-C2-C4-C5 -92°; C2-C4-C5-C6 -165°; C4-C5-C6-C7 -89°; C2-C4-N12-Cl13 71°   2.8
4          O1-C2-O3-H14 -1°; O1-C2-C4-C5 67°; C2-C4-C5-C6 63°; C4-C5-C6-C7 87°; C2-C4-N12-Cl13 176°     4.4
5          O1-C2-O3-H14 -2°; O1-C2-C4-C5 10°; C2-C4-C5-C6 -169°; C4-C5-C6-C7 92°; C2-C4-N12-Cl13 -57°   6.1

O=C(O)[C@@H](Cc1ccccc1)Nc1cccs1:

conformer  shape                                                                                                                      ΔE (kJ/mol)
1          O1-C2-O3-H18 -179°; O1-C2-C4-C5 34°; C2-C4-C5-C6 73°; C4-C5-C6-C7 93°; C2-C4-N12-C13 158°                                  0.0
2          O1-C2-O3-H18 177°; O1-C2-C4-C5 80°; C2-C4-C5-C6 -179°; C4-C5-C6-C7 -105°; C2-C4-N12-C13 80°                                0.2
3          O1-C2-O3-H18 1°; O1-C2-C4-C5 -125°; C2-C4-C5-C6 57°; C4-C5-C6-C7 81°; C2-C4-N12-C13 145°; hydrogen bond N12-H···O1 2.15 Å  3.5
4          O1-C2-O3-H18 -176°; O1-C2-C4-C5 26°; C2-C4-C5-C6 -175°; C4-C5-C6-C7 77°; C2-C4-N12-C13 -78°                                4.6

O=C(O)[C@@H](Cl)NB(O)O:

conformer  shape                                                                                         ΔE (kJ/mol)
1          O1-C2-O3-H10 3°; O1-C2-C4-Cl5 -100°; C2-C4-N6-B7 155°; C4-N6-B7-O8 176°; N6-B7-O8-H13 -2°     0.0
2          O1-C2-O3-H10 2°; O1-C2-C4-Cl5 -104°; C2-C4-N6-B7 171°; C4-N6-B7-O8 -174°; N6-B7-O8-H13 -176°  1.7

O=C(O)[C@@H](Cl)NF:

conformer  shape                                                 ΔE (kJ/mol)
1          O1-C2-O3-H8 2°; O1-C2-C4-Cl5 -90°; C2-C4-N6-F7 -175°  0.0
2          O1-C2-O3-H8 0°; O1-C2-C4-Cl5 100°; C2-C4-N6-F7 177°   2.2
3          O1-C2-O3-H8 1°; O1-C2-C4-Cl5 -89°; C2-C4-N6-F7 65°    4.3
4          O1-C2-O3-H8 0°; O1-C2-C4-Cl5 103°; C2-C4-N6-F7 55°    8.3
5          O1-C2-O3-H8 1°; O1-C2-C4-Cl5 -139°; C2-C4-N6-F7 151°  13.2

O=C(O)[C@@H](F)N[SiH3]:

conformer  shape                                                   ΔE (kJ/mol)
1          O1-C2-O3-H8 2°; O1-C2-C4-F5 -99°; C2-C4-N6-Si7 168°     0.0
2          O1-C2-O3-H8 171°; O1-C2-C4-F5 -151°; C2-C4-N6-Si7 162°  9.2
3          O1-C2-O3-H8 1°; O1-C2-C4-F5 118°; C2-C4-N6-Si7 -52°     9.5
4          O1-C2-O3-H8 173°; O1-C2-C4-F5 -158°; C2-C4-N6-Si7 -21°  10.4